# Computed bond lengths and angles of C#Cc1ccc(N(C)c2ncccn2)nc1 (gas phase, atoms numbered as in the SMILES, hydrogens last)

bond: length (Å)
C1#C2: 1.207
C2-C3: 1.427
C3:C4: 1.400
C4:C5: 1.379
C5:C6: 1.401
C6-N7: 1.407
N7-C8: 1.461
N7-C9: 1.377
C9:N10: 1.341
N10:C11: 1.329
C11:C12: 1.387
C12:C13: 1.386
C13:N14: 1.329
C6:N15: 1.332
N15:C16: 1.332
C16:C3: 1.392
N14:C9: 1.343
C1-H17: 1.062
C4-H18: 1.080
C5-H19: 1.075
C8-H20: 1.089
C8-H21: 1.083
C8-H22: 1.084
C11-H23: 1.083
C12-H24: 1.078
C13-H25: 1.083
C16-H26: 1.082

angle: value (degrees)
C1-C2-C3: 179.8
C2-C3-C4: 121.9
C2-C3-C16: 120.9
C4-C3-C16: 117.1
C3-C4-C5: 119.7
C4-C5-C6: 118.5
C5-C6-N7: 122.4
C5-C6-N15: 122.4
N7-C6-N15: 115.0
C6-N7-C8: 117.5
C6-N7-C9: 123.3
C8-N7-C9: 117.9
N7-C9-N10: 118.5
N7-C9-N14: 115.6